# Calculated conformers (isolated molecules, atoms numbered as in the SMILES, hydrogens last, machine-learned potential, ±0.4 kJ/mol)

## CO[SiH2]Br

conformer: shape; ΔE (kJ/mol)
1: C1-O2-Si3-Br4 61°; 0.00
2: C1-O2-Si3-Br4 180°; 10.58

9
CO[SiH2]Br conformer 1, 0.00 kJ/mol
C 0.6232 -0.7702 -0.9582
O 0.1449 0.5292 -0.6372
Si -0.6841 0.8533 0.7147
Br 0.5356 0.4041 2.5052
H -0.1776 -1.5088 -0.8953
H 1.0006 -0.7416 -1.9757
H 1.4281 -1.0570 -0.2824
H -0.9884 2.2836 0.7031
H -1.8823 0.0075 0.8257

9
CO[SiH2]Br conformer 2, 10.58 kJ/mol
C 0.2933 -1.1530 -0.7695
O 0.7490 -0.0791 0.0418
Si -0.2826 1.0078 0.6678
Br 0.9160 2.4260 1.8315
H -0.2151 -0.7831 -1.6611
H -0.3854 -1.8027 -0.2143
H 1.1622 -1.7288 -1.0732
H -0.9855 1.7475 -0.3926
H -1.2519 0.3654 1.5697

## CO[SiH2]C(=O)O

conformer: shape | ΔE (kJ/mol)
1: C1-O2-Si3-C4 64°; O2-Si3-C4-O5 -14°; Si3-C4-O6-H12 179° | 0.00
2: C1-O2-Si3-C4 -67°; O2-Si3-C4-O5 -168°; Si3-C4-O6-H12 179° | 1.15
3: C1-O2-Si3-C4 179°; O2-Si3-C4-O5 -176°; Si3-C4-O6-H12 180° | 7.61
4: C1-O2-Si3-C4 180°; O2-Si3-C4-O5 -180°; Si3-C4-O6-H12 0°; hydrogen bond O6-H···O2 2.20 Å | 10.96
5: C1-O2-Si3-C4 65°; O2-Si3-C4-O5 -47°; Si3-C4-O6-H12 -3° | 20.08

12
CO[SiH2]C(=O)O conformer 1, 0.00 kJ/mol
C -1.3509 1.2933 -0.8015
O 0.0045 1.4140 -0.3834
Si 0.6874 0.4498 0.7236
C 0.7268 -1.3426 0.0535
O 0.0942 -1.7226 -0.9029
O 1.5178 -2.1761 0.7672
H -2.0260 1.3790 0.0515
H -1.5541 2.1038 -1.4947
H -1.5132 0.3390 -1.2988
H -0.0895 0.3968 1.9776
H 2.0581 0.9168 0.9497
H 1.4449 -3.0512 0.3582

12
CO[SiH2]C(=O)O conformer 2, 1.15 kJ/mol
C 1.5262 -0.5885 0.9903
O 1.2043 -0.6027 -0.3938
Si 0.2215 0.4822 -1.0945
C -1.5936 0.3304 -0.5137
O -2.4963 0.9032 -1.0742
O -1.8003 -0.4384 0.5824
H 2.3245 -1.3063 1.1519
H 0.6601 -0.8708 1.5872
H 1.8711 0.3997 1.3005
H 0.2288 0.2335 -2.5374
H 0.6055 1.8675 -0.7629
H -2.7519 -0.4098 0.7641

12
CO[SiH2]C(=O)O conformer 3, 7.61 kJ/mol
C 2.1888 0.1874 0.4133
O 0.8724 0.3982 -0.0722
Si -0.3710 -0.5756 0.3110
C -1.9490 0.0843 -0.5192
O -3.0104 -0.4562 -0.3108
O -1.8262 1.1479 -1.3351
H 2.8211 0.9729 0.0108
H 2.2168 0.2348 1.5030
H 2.5763 -0.7796 0.0887
H -0.6301 -0.6019 1.7614
H -0.1737 -1.9516 -0.1801
H -2.7150 1.3393 -1.6707

12
CO[SiH2]C(=O)O conformer 4, 10.96 kJ/mol
C 0.5564 1.9508 -0.0394
O 0.1304 0.6461 0.3308
Si -0.0530 -0.5884 -0.7308
C -0.6262 -2.0039 0.3993
O -0.8668 -3.1016 -0.0296
O -0.7553 -1.7300 1.7191
H -0.1454 2.4011 -0.7420
H 1.5480 1.9198 -0.4914
H 0.5961 2.5585 0.8594
H 1.2147 -0.9474 -1.3883
H -1.0819 -0.3010 -1.7443
H -0.5169 -0.8038 1.8571

## CO[SiH2]C(C)=O

1: C1-O2-Si3-C4 180°; O2-Si3-C4-C5 0° | 0.00
2: C1-O2-Si3-C4 64°; O2-Si3-C4-C5 166° | 0.19

14
CO[SiH2]C(C)=O conformer 1, 0.00 kJ/mol
C -1.8891 1.0474 1.2222
O -0.6855 0.5270 0.6817
Si -0.6518 -0.3360 -0.7072
C 1.1609 -0.8195 -1.0417
C 2.2837 -0.4295 -0.1229
O 1.3483 -1.4717 -2.0559
H -1.6467 1.5709 2.1425
H -2.5956 0.2468 1.4474
H -2.3569 1.7495 0.5302
H -1.4558 -1.5694 -0.5948
H -1.1456 0.4597 -1.8488
H 2.0937 -0.8325 0.8729
H 3.2309 -0.7986 -0.5082
H 2.3095 0.6559 -0.0174

14
CO[SiH2]C(C)=O conformer 2, 0.19 kJ/mol
C 0.2872 0.0821 2.5112
O 0.6678 -0.8753 1.5295
Si -0.0794 -1.0361 0.0995
C 0.1239 0.5553 -0.9524
C -0.2111 0.5554 -2.4226
O 0.5135 1.5673 -0.3919
H 0.4863 1.0907 2.1551
H 0.8722 -0.1134 3.4051
H -0.7726 -0.0146 2.7554
H 0.5297 -2.1830 -0.5925
H -1.5374 -1.2468 0.2568
H -0.1101 1.5582 -2.8305
H 0.4579 -0.1288 -2.9472
H -1.2280 0.1889 -2.5754

## CO[SiH2]C(C)C

1: C1-O2-Si3-C4 -180°; O2-Si3-C4-C5 58° | 0.00
2: C1-O2-Si3-C4 -180°; O2-Si3-C4-C5 -63° | 0.36
3: C1-O2-Si3-C4 -64°; O2-Si3-C4-C5 -178° | 1.61
4: C1-O2-Si3-C4 87°; O2-Si3-C4-C5 -54° | 2.97
5: C1-O2-Si3-C4 85°; O2-Si3-C4-C5 -62° | 3.54

18
CO[SiH2]C(C)C conformer 1, 0.00 kJ/mol
C 2.8485 0.5105 -1.1452
O 1.4875 0.1342 -1.0458
Si 0.5505 0.6395 0.2010
C -1.1527 -0.0727 -0.0293
C -1.1088 -1.6008 -0.0936
C -2.0843 0.4020 1.0887
H 2.9547 1.5964 -1.1900
H 3.2535 0.0816 -2.0578
H 3.4227 0.1357 -0.2955
H 0.5176 2.1219 0.2372
H 1.1263 0.1728 1.4876
H -1.5307 0.3066 -0.9839
H -2.1105 -2.0095 -0.2382
H -0.4765 -1.9513 -0.9081
H -0.7166 -2.0153 0.8372
H -2.1580 1.4892 1.1286
H -1.7332 0.0549 2.0624
H -3.0900 0.0044 0.9446

18
CO[SiH2]C(C)C conformer 2, 0.36 kJ/mol
C -0.1290 -0.0915 -2.8894
O -0.1137 -0.2787 -1.4864
Si 0.1683 0.9689 -0.4597
C 0.1083 0.2870 1.2703
C -1.2760 -0.2749 1.6044
C 1.1928 -0.7698 1.4949
H -0.3409 -1.0491 -3.3577
H -0.9017 0.6223 -3.1826
H 0.8371 0.2693 -3.2485
H -0.8599 2.0201 -0.6559
H 1.4920 1.5709 -0.7536
H 0.3079 1.1378 1.9325
H -1.3161 -0.6089 2.6425
H -1.5019 -1.1323 0.9698
H -2.0637 0.4646 1.4591
H 1.0164 -1.6382 0.8597
H 2.1887 -0.3879 1.2686
H 1.1915 -1.1095 2.5320

18
CO[SiH2]C(C)C conformer 3, 1.61 kJ/mol
C 1.9684 -1.8890 0.1074
O 1.9942 -0.5396 -0.3179
Si 1.0361 0.5921 0.3832
C -0.7818 0.2471 0.1213
C -1.6244 1.3625 0.7450
C -1.1033 0.0767 -1.3644
H 2.1412 -1.9692 1.1832
H 2.7582 -2.4236 -0.4135
H 1.0122 -2.3602 -0.1301
H 1.4012 1.8733 -0.2495
H 1.3093 0.6448 1.8405
H -1.0155 -0.6895 0.6399
H -2.6894 1.1623 0.6176
H -1.4310 1.4720 1.8127
H -1.4133 2.3214 0.2676
H -0.5191 -0.7251 -1.8160
H -0.8823 0.9934 -1.9144
H -2.1608 -0.1491 -1.5125

18
CO[SiH2]C(C)C conformer 4, 2.97 kJ/mol
C 1.1307 -2.3675 -0.8453
O 0.2439 -2.0748 0.2167
Si 0.2313 -0.6604 1.0417
C -0.8330 0.6590 0.2579
C -0.4639 0.8919 -1.2081
C -0.7183 1.9563 1.0627
H 0.7158 -2.0404 -1.7994
H 2.0992 -1.8841 -0.7002
H 1.2790 -3.4442 -0.8792
H 1.6212 -0.1409 1.1172
H -0.2718 -0.9664 2.3941
H -1.8701 0.3115 0.3053
H -0.6152 -0.0039 -1.8098
H 0.5827 1.1891 -1.3055
H -1.0707 1.6894 -1.6407
H -1.3783 2.7238 0.6554
H -0.9826 1.8144 2.1114
H 0.3001 2.3473 1.0259

## CO[SiH2]F

conformer: shape; ΔE (kJ/mol)
1: C1-O2-Si3-F4 69°; 0.00
2: C1-O2-Si3-F4 180°; 7.95

9
CO[SiH2]F conformer 1, 0.00 kJ/mol
C 1.2753 0.1693 -0.4641
O 0.1160 0.7696 0.0949
Si -1.2396 -0.0411 0.4335
F -1.0120 -1.0361 1.6494
H 1.0154 -0.4903 -1.2937
H 1.9178 0.9628 -0.8336
H 1.8124 -0.4017 0.2919
H -1.6426 -0.8790 -0.7066
H -2.2427 0.9465 0.8284

9
CO[SiH2]F conformer 2, 7.95 kJ/mol
C 0.5742 0.8102 -0.9534
O -0.5958 0.2062 -0.4287
Si -0.5924 -0.7548 0.8732
F -2.0917 -1.1879 1.1053
H 1.3019 0.0577 -1.2607
H 0.2864 1.3935 -1.8228
H 1.0358 1.4745 -0.2216
H -0.1276 -0.0334 2.0680
H 0.2093 -1.9659 0.6407

## CO[SiH2]NC(C)=O

conformer: shape | ΔE (kJ/mol)
1: C1-O2-Si3-N4 85°; O2-Si3-N4-C5 -67°; Si3-N4-C5-C6 -179° | 0.00
2: C1-O2-Si3-N4 59°; O2-Si3-N4-C5 64°; Si3-N4-C5-C6 3° | 7.09
3: C1-O2-Si3-N4 -178°; O2-Si3-N4-C5 180°; Si3-N4-C5-C6 -179° | 9.26
4: C1-O2-Si3-N4 167°; O2-Si3-N4-C5 -66°; Si3-N4-C5-C6 -2° | 12.23

16
CO[SiH2]NC(C)=O conformer 1, 0.00 kJ/mol
C -0.8805 -0.8656 -2.3261
O 0.1727 -1.4640 -1.5813
Si 1.3022 -0.6413 -0.7619
N 0.8171 -0.1662 0.8466
C -0.1752 0.7643 1.0050
C -0.5310 1.1485 2.4168
O -0.7300 1.2364 0.0266
H -1.7326 -0.6670 -1.6804
H -0.5606 0.0755 -2.7736
H -1.1667 -1.5600 -3.1115
H 1.7041 0.5587 -1.5097
H 2.4201 -1.5641 -0.5246
H 1.2149 -0.5654 1.6801
H 0.3527 1.4919 2.9528
H -0.9305 0.2835 2.9453
H -1.2768 1.9350 2.3958

16
CO[SiH2]NC(C)=O conformer 2, 7.09 kJ/mol
C -0.2384 2.3840 -0.1095
O -1.0842 1.2677 -0.3442
Si -0.6172 0.0081 -1.2641
N 0.8170 -0.7597 -0.6723
C 1.0292 -1.4352 0.5176
C -0.1769 -1.5766 1.4107
O 2.1171 -1.8870 0.8052
H 0.6558 2.0861 0.4392
H -0.7939 3.1059 0.4817
H 0.0614 2.8522 -1.0487
H -0.2428 0.4382 -2.6231
H -1.7609 -0.9079 -1.2442
H 1.6638 -0.7242 -1.2222
H -0.9119 -2.2272 0.9366
H 0.1343 -2.0128 2.3531
H -0.6523 -0.6118 1.5842

16
CO[SiH2]NC(C)=O conformer 3, 9.26 kJ/mol
C 0.4956 -3.2239 -0.5057
O 0.5166 -1.8150 -0.6490
Si -0.1702 -0.8356 0.4685
N 0.1015 0.7296 -0.2427
C -0.3646 1.8015 0.4565
C -0.1751 3.1783 -0.1214
O -0.9297 1.6120 1.5242
H 1.0226 -3.5365 0.3978
H 0.9935 -3.6583 -1.3681
H -0.5283 -3.6004 -0.4655
H 0.5113 -0.9719 1.7648
H -1.6043 -1.1356 0.6012
H 0.5671 0.8723 -1.1219
H 0.4410 3.1809 -1.0167
H -1.1542 3.5895 -0.3581
H 0.2772 3.8131 0.6360

16
CO[SiH2]NC(C)=O conformer 4, 12.23 kJ/mol
C 0.8527 2.3239 -0.9412
O 0.9181 1.1435 -0.1572
Si -0.2487 0.7403 0.9071
N -0.0331 -0.8974 1.3863
C -0.1394 -2.0601 0.6414
C -0.5504 -1.8778 -0.7968
O 0.0828 -3.1464 1.1306
H -0.1156 2.4155 -1.4375
H 1.6311 2.2678 -1.6965
H 1.0212 3.2097 -0.3278
H -1.5541 0.9460 0.2503
H -0.1659 1.5246 2.1509
H 0.2591 -1.0991 2.3318
H -1.5320 -1.4069 -0.8521
H 0.1605 -1.2340 -1.3139
H -0.5864 -2.8496 -1.2755